Conformers (computed, isolated molecules, atoms numbered as in the SMILES, hydrogens last, ±0.4 kJ/mol):

**CC(C)c1cc(C(F)(F)F)c2ccccc2c1**

{"conformer": "1", "shape": "C1-C2-C4-C5 -62°; C5-C6-C7-F8 0°", "delta_e_kj_per_mol": 0.00}
{"conformer": "2", "shape": "C1-C2-C4-C5 -118°; C5-C6-C7-F8 -121°", "delta_e_kj_per_mol": 2.53}

**CC(C)c1cc([C@H](OC=O)c2cn[nH]c2N)on1**

{"conformer": "1", "shape": "C1-C2-C4-C5 -64°; C5-C6-C7-O8 -118°; C6-C7-O8-C9 154°; C7-O8-C9-O10 -1°; C6-C7-C11-C12 36°; hydrogen bond N16-H···O10 2.03 Å", "delta_e_kj_per_mol": 0.00}
{"conformer": "2", "shape": "C1-C2-C4-C5 61°; C5-C6-C7-O8 17°; C6-C7-O8-C9 158°; C7-O8-C9-O10 -1°; C6-C7-C11-C12 33°; hydrogen bond N16-H···O10 2.04 Å", "delta_e_kj_per_mol": 1.23}
{"conformer": "3", "shape": "C1-C2-C4-C5 174°; C5-C6-C7-O8 148°; C6-C7-O8-C9 -58°; C7-O8-C9-O10 -1°; C6-C7-C11-C12 -137°; hydrogen bond N16-H···O10 1.98 Å", "delta_e_kj_per_mol": 4.51}
{"conformer": "4", "shape": "C1-C2-C4-C5 -61°; C5-C6-C7-O8 -124°; C6-C7-O8-C9 152°; C7-O8-C9-O10 -4°; C6-C7-C11-C12 -125°", "delta_e_kj_per_mol": 7.89}
{"conformer": "5", "shape": "C1-C2-C4-C5 62°; C5-C6-C7-O8 -121°; C6-C7-O8-C9 150°; C7-O8-C9-O10 -3°; C6-C7-C11-C12 -124°", "delta_e_kj_per_mol": 9.62}

**CC(C)c1cc(/C=C\c2ccccc2)ncn1**

{"conformer": "1", "shape": "C1-C2-C4-C5 -124°; C5-C6-C7-C8 -36°; C7-C8-C9-C10 135°", "delta_e_kj_per_mol": 0.00}
{"conformer": "2", "shape": "C1-C2-C4-C5 -115°; C5-C6-C7-C8 35°; C7-C8-C9-C10 46°", "delta_e_kj_per_mol": 0.00}
{"conformer": "3", "shape": "C1-C2-C4-C5 -62°; C5-C6-C7-C8 -35°; C7-C8-C9-C10 132°", "delta_e_kj_per_mol": 1.31}
{"conformer": "4", "shape": "C1-C2-C4-C5 -115°; C5-C6-C7-C8 -160°; C7-C8-C9-C10 39°", "delta_e_kj_per_mol": 8.52}

**CC(C)c1cc(C=O)c2c(c1)C[C@H](F)[C@](F)(P(C)C)CO2**

{"conformer": "1", "shape": "C1-C2-C4-C5 -68°; C5-C6-C7-O8 -1°; C13-C15-P17-C18 -177°", "delta_e_kj_per_mol": 0.00}
{"conformer": "2", "shape": "C1-C2-C4-C5 60°; C5-C6-C7-O8 1°; C13-C15-P17-C18 154°", "delta_e_kj_per_mol": 1.41}
{"conformer": "3", "shape": "C1-C2-C4-C5 -124°; C5-C6-C7-O8 1°; C13-C15-P17-C18 156°", "delta_e_kj_per_mol": 1.43}
{"conformer": "4", "shape": "C1-C2-C4-C5 -117°; C5-C6-C7-O8 1°; C13-C15-P17-C18 -90°", "delta_e_kj_per_mol": 5.27}

**CC(C)c1cc(C=O)c2c(c1)C[C@H](F)[C@@](F)(P(C)C)CO2**

{"conformer": "1", "shape": "C1-C2-C4-C5 -115°; C5-C6-C7-O8 -2°; C13-C15-P17-C18 -79°", "delta_e_kj_per_mol": 0.00}
{"conformer": "2", "shape": "C1-C2-C4-C5 -116°; C5-C6-C7-O8 -1°; C13-C15-P17-C18 -175°", "delta_e_kj_per_mol": 0.40}
{"conformer": "3", "shape": "C1-C2-C4-C5 35°; C5-C6-C7-O8 -2°; C13-C15-P17-C18 -79°", "delta_e_kj_per_mol": 1.03}
{"conformer": "4", "shape": "C1-C2-C4-C5 -147°; C5-C6-C7-O8 -1°; C13-C15-P17-C18 -80°", "delta_e_kj_per_mol": 1.46}
{"conformer": "5", "shape": "C1-C2-C4-C5 57°; C5-C6-C7-O8 -2°; C13-C15-P17-C18 28°", "delta_e_kj_per_mol": 6.72}

**CC(C)c1cc(CN)c2cccc(S(C)(=O)=O)c2c1**

{"conformer": "1", "shape": "C1-C2-C4-C5 61°; C5-C6-C7-N8 113°; C6-C7-N8-H30 -176°; C12-C13-S14-C15 108°", "delta_e_kj_per_mol": 0.00}
{"conformer": "2", "shape": "C1-C2-C4-C5 -111°; C5-C6-C7-N8 113°; C6-C7-N8-H30 -59°; C12-C13-S14-C15 -109°", "delta_e_kj_per_mol": 0.87}
{"conformer": "3", "shape": "C1-C2-C4-C5 -111°; C5-C6-C7-N8 -103°; C6-C7-N8-H30 -57°; C12-C13-S14-C15 -108°", "delta_e_kj_per_mol": 2.22}
{"conformer": "4", "shape": "C1-C2-C4-C5 131°; C5-C6-C7-N8 -103°; C6-C7-N8-H30 59°; C12-C13-S14-C15 108°", "delta_e_kj_per_mol": 2.41}
{"conformer": "5", "shape": "C1-C2-C4-C5 -114°; C5-C6-C7-N8 5°; C6-C7-N8-H30 71°; C12-C13-S14-C15 -108°", "delta_e_kj_per_mol": 3.54}